## Bond dissociation enthalpies, calculated (gas phase, 298.15 K, ±2 kJ/mol)

### CP(C)C1CCC=C1[Si](C)(C)C

| bond | radicals formed | bond dissociation enthalpy (kJ/mol) |
| --- | --- | --- |
| C-P | [CH3] (methyl radical) + C[P]C1CCC=C1[Si](C)(C)C | 309.5 |
| C-P | C[P]C + C[Si](C)(C)C1=CCC[CH]1 | 245.4 |
| C-Si | CP(C)C1[C]=CCC1 + C[Si](C)C | 443.8 |
| C-Si | C[Si](C)C1=CCCC1P(C)C + [CH3] (methyl radical) | 382.7 |
| C-H | [CH2]P(C)C1CCC=C1[Si](C)(C)C + [H] (hydrogen atom) | 403.8 |
| C-H | CP(C)[C]1CCC=C1[Si](C)(C)C + [H] (hydrogen atom) | 344.5 |
| C-H | CP(C)C1[CH]CC=C1[Si](C)(C)C + [H] (hydrogen atom) | 396.3 |
| C-H | CP(C)C1C[CH]C=C1[Si](C)(C)C + [H] (hydrogen atom) | 345.0 |
| C-H | CP(C)C1CC[C]=C1[Si](C)(C)C + [H] (hydrogen atom) | 468.9 |
| C-H | [CH2][Si](C)(C)C1=CCCC1P(C)C + [H] (hydrogen atom) | 423.4 |

### CP(C)C1CCC=C1c1ccc(F)cc1

| bond | radicals formed | bond dissociation enthalpy (kJ/mol) |
| --- | --- | --- |
| C-P | [CH3] (methyl radical) + C[P]C1CCC=C1c1ccc(F)cc1 | 309.3 |
| C-P | C[P]C + Fc1ccc(C2=CCC[CH]2)cc1 | 243.0 |
| C-C | CP(C)C1[C]=CCC1 + Fc1cc[c]cc1 | 505.4 |
| C-F | CP(C)C1CCC=C1c1cc[c]cc1 + [F] (fluorine atom) | 529.8 |
| C-H | [CH2]P(C)C1CCC=C1c1ccc(F)cc1 + [H] (hydrogen atom) | 405.5 |
| C-H | CP(C)[C]1CCC=C1c1ccc(F)cc1 + [H] (hydrogen atom) | 346.2 |
| C-H | CP(C)C1[CH]CC=C1c1ccc(F)cc1 + [H] (hydrogen atom) | 398.5 |
| C-H | CP(C)C1C[CH]C=C1c1ccc(F)cc1 + [H] (hydrogen atom) | 332.7 |
| C-H | CP(C)C1CC[C]=C1c1ccc(F)cc1 + [H] (hydrogen atom) | 475.6 |
| C-H | CP(C)C1CCC=C1c1[c]cc(F)cc1 + [H] (hydrogen atom) | 470.2 |
| C-H | CP(C)C1CCC=C1c1c[c]c(F)cc1 + [H] (hydrogen atom) | 481.1 |

### CP(C)C1CCC=C1c1ccc(N)cc1

| bond | radicals formed | bond dissociation enthalpy (kJ/mol) |
| --- | --- | --- |
| C-P | [CH3] (methyl radical) + C[P]C1CCC=C1c1ccc(N)cc1 | 308.5 |
| C-P | C[P]C + Nc1ccc(C2=CCC[CH]2)cc1 | 243.6 |
| C-C | CP(C)C1[C]=CCC1 + Nc1cc[c]cc1 | 506.8 |
| C-N | CP(C)C1CCC=C1c1cc[c]cc1 + [NH2] (amino radical) | 436.6 |
| C-H | [CH2]P(C)C1CCC=C1c1ccc(N)cc1 + [H] (hydrogen atom) | 405.6 |
| C-H | CP(C)[C]1CCC=C1c1ccc(N)cc1 + [H] (hydrogen atom) | 346.7 |
| C-H | CP(C)C1[CH]CC=C1c1ccc(N)cc1 + [H] (hydrogen atom) | 399.0 |
| C-H | CP(C)C1C[CH]C=C1c1ccc(N)cc1 + [H] (hydrogen atom) | 334.6 |
| C-H | CP(C)C1CC[C]=C1c1ccc(N)cc1 + [H] (hydrogen atom) | 475.4 |
| C-H | CP(C)C1CCC=C1c1[c]cc(N)cc1 + [H] (hydrogen atom) | 470.0 |
| C-H | CP(C)C1CCC=C1c1c[c]c(N)cc1 + [H] (hydrogen atom) | 472.8 |
| N-H | CP(C)C1CCC=C1c1ccc([NH])cc1 + [H] (hydrogen atom) | 372.4 |

### CS(=O)(=O)C1=CCCC1S

| bond | radicals formed | bond dissociation enthalpy (kJ/mol) |
| --- | --- | --- |
| C-S | [CH3] (methyl radical) + O=[S](=O)C1=CCCC1S | 302.4 |
| C-S | C[S](=O)=O + SC1[C]=CCC1 | 360.9 |
| C-S | CS(=O)(=O)C1=CCC[CH]1 + [SH] (sulfanyl radical) | 258.1 |
| C-H | [CH2]S(=O)(=O)C1=CCCC1S + [H] (hydrogen atom) | 435.7 |
| C-H | CS(=O)(=O)C1=[C]CCC1S + [H] (hydrogen atom) | 485.6 |
| C-H | CS(=O)(=O)C1=C[CH]CC1S + [H] (hydrogen atom) | 350.9 |
| C-H | CS(=O)(=O)C1=CC[CH]C1S + [H] (hydrogen atom) | 409.0 |
| C-H | CS(=O)(=O)C1=CCC[C]1S + [H] (hydrogen atom) | 340.1 |
| S-H | CS(=O)(=O)C1=CCCC1[S] + [H] (hydrogen atom) | 367.7 |